# Deprotonation enthalpies (computed, isolated molecules, 298.15 K, from a machine-learned potential, ±2 kJ/mol)

## C#CCC(=O)N(C)C

ion formed          atom  deprotonation enthalpy (kJ/mol)
C#C[CH-]C(=O)N(C)C  C     1497
[C-]#CCC(=O)N(C)C   C     1560

## C#CCC(=O)N(C)CC

ion formed           atom  deprotonation enthalpy (kJ/mol)
C#C[CH-]C(=O)N(C)CC  C     1500
[C-]#CCC(=O)N(C)CC   C     1555

## C#CCC(=O)N(C)CC#C

ion formed             atom  deprotonation enthalpy (kJ/mol)
C#C[CH-]C(=O)N(C)CC#C  C     1485
[C-]#CCN(C)C(=O)CC#C   C     1536
[C-]#CCC(=O)N(C)CC#C   C     1547

## C#CCC(=O)N(C)CC(=O)O

ion formed                atom  deprotonation enthalpy (kJ/mol)
C#CCC(=O)N(C)CC(=O)[O-]   O     1387
C#C[CH-]C(=O)N(C)CC(=O)O  C     1413
C#CCC(=O)N(C)[CH-]C(=O)O  C     1476
[C-]#CCC(=O)N(C)CC(=O)O   C     1518

## C#CCC(=O)N(C)CC(C)(C)C

ion formed                  atom  deprotonation enthalpy (kJ/mol)
C#C[CH-]C(=O)N(C)CC(C)(C)C  C     1493
[C-]#CCC(=O)N(C)CC(C)(C)C   C     1554

## C#CCC(=O)N(C)CC(C)=O

ion formed                 atom  deprotonation enthalpy (kJ/mol)
C#CCC(=O)N(C)[CH-]C(C)=O   C     1460
C#C[CH-]C(=O)N(C)CC(C)=O   C     1470
C#CCC(=O)N(C)CC([CH2-])=O  C     1480
[C-]#CCC(=O)N(C)CC(C)=O    C     1530